**Bond strengths, computed (gas phase, 298.15 K, machine-learned potential, ±0.5 kcal/mol)**

BrC1COCO1

{"bond": "C-H", "radicals_formed": "Br[C]1COCO1 + [H]", "bond_dissociation_enthalpy_kcal_per_mol": 97.1}
{"bond": "C-H", "radicals_formed": "BrC1CO[CH]O1 + [H]", "bond_dissociation_enthalpy_kcal_per_mol": 94.9}
{"bond": "C-H", "radicals_formed": "BrC1[CH]OCO1 + [H]", "bond_dissociation_enthalpy_kcal_per_mol": 91.4}
{"bond": "C-Br", "radicals_formed": "[Br] + [CH]1COCO1", "bond_dissociation_enthalpy_kcal_per_mol": 68.4}

C1CC(C2COCO2)C1

{"bond": "C-H", "radicals_formed": "[CH]1CCC1C1COCO1 + [H]", "bond_dissociation_enthalpy_kcal_per_mol": 100.5}
{"bond": "C-H", "radicals_formed": "[CH]1CC(C2COCO2)C1 + [H]", "bond_dissociation_enthalpy_kcal_per_mol": 100.2}
{"bond": "C-H", "radicals_formed": "C1C[C](C2COCO2)C1 + [H]", "bond_dissociation_enthalpy_kcal_per_mol": 99.1}
{"bond": "C-H", "radicals_formed": "[CH]1OCOC1C1CCC1 + [H]", "bond_dissociation_enthalpy_kcal_per_mol": 95.0}
{"bond": "C-H", "radicals_formed": "C1CC([C]2COCO2)C1 + [H]", "bond_dissociation_enthalpy_kcal_per_mol": 94.1}
{"bond": "C-H", "radicals_formed": "[CH]1OCC(C2CCC2)O1 + [H]", "bond_dissociation_enthalpy_kcal_per_mol": 93.3}
{"bond": "C-C", "radicals_formed": "[CH]1CCC1 + [CH]1COCO1", "bond_dissociation_enthalpy_kcal_per_mol": 88.3}

C1OCC(C2CO2)O1

{"bond": "C-H", "radicals_formed": "[CH]1OC1C1COCO1 + [H]", "bond_dissociation_enthalpy_kcal_per_mol": 104.5}
{"bond": "C-H", "radicals_formed": "C1OCC([C]2CO2)O1 + [H]", "bond_dissociation_enthalpy_kcal_per_mol": 102.6}
{"bond": "C-H", "radicals_formed": "[CH]1OCOC1C1CO1 + [H]", "bond_dissociation_enthalpy_kcal_per_mol": 95.9}
{"bond": "C-H", "radicals_formed": "[CH]1OCC(C2CO2)O1 + [H]", "bond_dissociation_enthalpy_kcal_per_mol": 94.1}
{"bond": "C-H", "radicals_formed": "C1OC[C](C2CO2)O1 + [H]", "bond_dissociation_enthalpy_kcal_per_mol": 93.5}
{"bond": "C-C", "radicals_formed": "[CH]1COCO1 + [CH]1CO1", "bond_dissociation_enthalpy_kcal_per_mol": 93.1}